Conformers of CC(=O)Nc1ccccc1/N=C/c1nscc1C=O, computed (isolated molecules, atoms numbered as in the SMILES, hydrogens last, ±0.1 kcal/mol)

| conformer | shape | energy above the lowest (kcal/mol) |
| --- | --- | --- |
| 1 | C1-C2-N4-C5 -180°; C2-N4-C5-C6 0°; C9-C10-N11-C12 -31°; N11-C12-C13-N14 169°; C16-C17-C18-O19 -16° | 0.00 |
| 2 | C1-C2-N4-C5 -176°; C2-N4-C5-C6 0°; C9-C10-N11-C12 -32°; N11-C12-C13-N14 169°; C16-C17-C18-O19 -15° | 0.01 |
| 3 | C1-C2-N4-C5 179°; C2-N4-C5-C6 2°; C9-C10-N11-C12 -25°; N11-C12-C13-N14 10°; C16-C17-C18-O19 -178° | 2.16 |
| 4 | C1-C2-N4-C5 -177°; C2-N4-C5-C6 3°; C9-C10-N11-C12 -30°; N11-C12-C13-N14 5°; C16-C17-C18-O19 1° | 3.65 |